Geometry (computed, gas phase, Å, at the energy minimum)

15
C5H8BrN
C -0.110 1.503 -0.916
C 0.441 -0.223 0.751
Br 0.789 -2.852 -0.593
H 1.927 -1.775 1.352
C 0.982 -1.623 0.857
H -1.165 -1.628 1.338
H -0.914 -0.437 -0.965
C -0.212 -1.240 1.665
H 1.064 0.520 1.234
C -0.264 0.260 -0.449
H -0.090 -1.147 2.734
H -0.906 2.981 -2.051
H 0.547 2.197 -0.405
H -1.427 1.458 -2.456
N -0.663 2.005 -2.094

Structure: N/C=C/[C@H]1C[C@H]1Br

15
C5H8BrN
C 1.817 0.743 -0.440
C -0.784 0.872 -0.435
Br 2.093 -2.115 0.234
H -1.063 -1.586 0.469
H 2.626 0.529 -1.121
C 1.293 -0.385 0.381
H 0.956 -0.198 1.388
C 0.466 0.140 -0.755
H -2.665 0.885 0.507
H 0.458 -0.493 -1.636
H 1.839 1.718 0.025
C -1.772 0.318 0.283
N -1.731 -0.943 0.860
H -2.624 -1.367 1.032
H -0.908 1.884 -0.793

Structure: N/C=C\[C@H]1C[C@@H]1Br